**Bonds broken and formed, computed (gas phase, 298.15 K, bond dissociation enthalpies in kJ/mol, ±2 kJ/mol)**

C=CCOC(=O)COC + water, O -> methyl hydroperoxide, COO + C=CCOC(C)=O: ΔH 232 kJ/mol
  broken: O-C in C=CCOC(=O)COC 332, O-H in water, O 496
  formed: O-O in methyl hydroperoxide, COO 184, C-H in C=CCOC(C)=O 412